Effects of one substituent (calculated, isolated molecules, 298.15 K, machine-learned potential, ±0.02 eV):

**Bond dissociation enthalpy**

substituent: molecule, product, bond dissociation enthalpy (eV)
acetoxy: CC(=O)OCNC(=O)C(N)C(N)=O, CC(=O)OCNC(=O)C([NH])C(N)=O + [H], 4.325
carbamoyl: NC(=O)CNC(=O)C(N)C(N)=O, [NH]C(C(N)=O)C(=O)NCC(N)=O + [H], 4.386
H: CNC(=O)C(N)C(N)=O, CNC(=O)C([NH])C(N)=O + [H], 4.387
methoxycarbonyl: COC(=O)CNC(=O)C(N)C(N)=O, COC(=O)CNC(=O)C([NH])C(N)=O + [H], 4.394
tert-butyl: CC(C)(C)CNC(=O)C(N)C(N)=O, CC(C)(C)CNC(=O)C([NH])C(N)=O + [H], 4.395
ethynyl: C#CCNC(=O)C(N)C(N)=O, C#CCNC(=O)C([NH])C(N)=O + [H], 4.396
cyano: N#CCNC(=O)C(N)C(N)=O, N#CCNC(=O)C([NH])C(N)=O + [H], 4.396
vinyl: C=CCNC(=O)C(N)C(N)=O, C=CCNC(=O)C([NH])C(N)=O + [H], 4.398
hydroxy: NC(=O)C(N)C(=O)NCO, [NH]C(C(N)=O)C(=O)NCO + [H], 4.398
phenoxy: NC(=O)C(N)C(=O)NCOc1ccccc1, [NH]C(C(N)=O)C(=O)NCOc1ccccc1 + [H], 4.398
mercapto: NC(=O)C(N)C(=O)NCS, [NH]C(C(N)=O)C(=O)NCS + [H], 4.399
phenyl: NC(=O)C(N)C(=O)NCc1ccccc1, [NH]C(C(N)=O)C(=O)NCc1ccccc1 + [H], 4.399
cyclopropyl: NC(=O)C(N)C(=O)NCC1CC1, [NH]C(C(N)=O)C(=O)NCC1CC1 + [H], 4.400
aminomethyl: NCCNC(=O)C(N)C(N)=O, [NH]C(C(N)=O)C(=O)NCCN + [H], 4.402
acetamido: CC(=O)NCNC(=O)C(N)C(N)=O, CC(=O)NCNC(=O)C([NH])C(N)=O + [H], 4.403
benzyl: NC(=O)C(N)C(=O)NCCc1ccccc1, [NH]C(C(N)=O)C(=O)NCCc1ccccc1 + [H], 4.408
trifluoromethyl: NC(=O)C(N)C(=O)NCC(F)(F)F, [NH]C(C(N)=O)C(=O)NCC(F)(F)F + [H], 4.412
nitro: NC(=O)C(N)C(=O)NC[N+](=O)[O-], [NH]C(C(N)=O)C(=O)NC[N+](=O)[O-] + [H], 4.413
trifluoromethoxy: NC(=O)C(N)C(=O)NCOC(F)(F)F, [NH]C(C(N)=O)C(=O)NCOC(F)(F)F + [H], 4.434
carboxy: NC(=O)C(N)C(=O)NCC(=O)O, [NH]C(C(N)=O)C(=O)NCC(=O)O + [H], 4.441

amino: NCCCc1ccc(F)cc1, N[CH]CCc1ccc(F)cc1 + [H], 3.996
acetamido: CC(=O)NCCCc1ccc(F)cc1, CC(=O)N[CH]CCc1ccc(F)cc1 + [H], 4.086
hydroxy: OCCCc1ccc(F)cc1, O[CH]CCc1ccc(F)cc1 + [H], 4.130
cyclopropyl: Fc1ccc(CCCC2CC2)cc1, Fc1ccc(CC[CH]C2CC2)cc1 + [H], 4.182
chloro: Fc1ccc(CCCCl)cc1, Fc1ccc(CC[CH]Cl)cc1 + [H], 4.249
bromo: Fc1ccc(CCCBr)cc1, Fc1ccc(CC[CH]Br)cc1 + [H], 4.301
H: CCCc1ccc(F)cc1, [CH2]CCc1ccc(F)cc1 + [H], 4.402

**Hydrogenation of the C#C bond to C=C with [H][H]**

substituent: molecule, product, reaction enthalpy (eV)
acetyl: CC(=O)CC#CF, CC(=O)CC=CF, -2.562
4-(trifluoromethyl)phenyl: FC#CCc1ccc(C(F)(F)F)cc1, FC=CCc1ccc(C(F)(F)F)cc1, -2.559
oxiranyl: FC#CCC1CO1, FC=CCC1CO1, -2.533
H: CC#CF, CC=CF, -2.492
ethyl: CCCC#CF, CCCC=CF, -2.490
trimethylsilyl: C[Si](C)(C)CC#CF, C[Si](C)(C)CC=CF, -2.479